## Deprotonation enthalpies of CS(=O)C1COCO1, calculated (gas phase, 298.15 K, machine-learned potential, ±0.5 kcal/mol)

{"ion_formed": "[CH2-]S(=O)C1COCO1", "atom": "C", "deprotonation_enthalpy_kcal_per_mol": 367.7}
{"ion_formed": "CS(=O)[C-]1COCO1", "atom": "C", "deprotonation_enthalpy_kcal_per_mol": 370.0}